Calculated isomers (gas phase, 298.15 K, ±0.01 eV)

C11H16N4O2

isomer,relative enthalpy (eV)
OCCN1C[C@@H]2CC[C@@H]2[C@H]1Oc1cnncn1,0.000
OCCN1C[C@@H]2CC[C@@H]2[C@@H]1Oc1cnncn1,0.113
OCCN1C[C@@H]2CC[C@H]2[C@H]1Oc1cnncn1,1.027
OCCN1C[C@@H]2CC[C@H]2[C@@H]1Oc1cnncn1,1.112

C4H8BrNO

isomer,relative enthalpy (eV)
N[C@@H](Br)C[C@@H]1CO1,0.000
N[C@@H](Br)C[C@H]1CO1,0.029